## Reaction enthalpies from bond strengths, computed (gas phase, 298.15 K, bond dissociation enthalpies in kJ/mol, machine-learned potential, ±1.8 kJ/mol)

CCC1CN1 + CCl (chloromethane) -> CCCC1CN1 + Cl (hydrogen chloride)
Broken: C-H in CCC1CN1 425.0, C-Cl in CCl (chloromethane) 349.7
Formed: C-C in CCCC1CN1 374.7, H-Cl in Cl (hydrogen chloride) 431.1
ΔH = 774.7 - 805.8 = -31.1 kJ/mol